Calculated proton affinities (gas phase, 298.15 K, ±2 kJ/mol)

O=C=NCCCO

ion formed,atom,proton affinity (kJ/mol)
O=C=[NH+]CCCO,N,833.5
O=C=NCCC[OH2+],O,826.6
OCCCN=C=[OH+],O,760.3

CCC1(C)OCCO1

ion formed,atom,proton affinity (kJ/mol)
CCC1(C)OCC[OH+]1,O,827.4

O=C(Cc1ccccc1)Nc1cccc(F)c1

ion formed,atom,proton affinity (kJ/mol)
[OH+]=C(Cc1ccccc1)Nc1cccc(F)c1,O,893.8

CS(=O)(=O)c1ccc2c(C(=O)O)c[nH]c2c1

ion formed,atom,proton affinity (kJ/mol)
CS(=O)(=[OH+])c1ccc2c(C(=O)O)c[nH]c2c1,O,845.9
CS(=O)(=O)c1ccc2c(C(O)=[OH+])c[nH]c2c1,O,843.7

CCC(O)C(O)Cc1ccc(C)cc1

ion formed,atom,proton affinity (kJ/mol)
CCC([OH2+])C(O)Cc1ccc(C)cc1,O,865.0
CCC(O)C([OH2+])Cc1ccc(C)cc1,O,861.2

NNC1CCCCN1

ion formed,atom,proton affinity (kJ/mol)
NNC1CCCC[NH2+]1,N,986.1
[NH3+]NC1CCCCN1,N,931.2
N[NH2+]C1CCCCN1,N,929.3

CC(C)CC(=O)OO[N+](=O)[O-]

ion formed,atom,proton affinity (kJ/mol)
CC(C)CC(=[OH+])OO[N+](=O)[O-],O,779.8

C#CCNC(=O)C(S)CC(N)=O

ion formed,atom,proton affinity (kJ/mol)
C#CCNC(=[OH+])C(S)CC(N)=O,O,942.7
C#CCNC(=O)C([SH2+])CC(N)=O,S,814.9

Cc1ccnc(C)c1C

ion formed,atom,proton affinity (kJ/mol)
Cc1cc[nH+]c(C)c1C,N,975.3

C(#CC1SCCc2ccccc21)CNc1ncc[nH]1

ion formed,atom,proton affinity (kJ/mol)
C(#CC1SCCc2ccccc21)CNc1[nH]cc[nH+]1,N,1001.0
C(#CC1SCCc2ccccc21)C[NH2+]c1ncc[nH]1,N,907.4
C(#CC1[SH+]CCc2ccccc21)CNc1ncc[nH]1,S,855.5